Bond lengths and angles of c1ncnc(CC[C@@H]2CCC[C@H]3SCCC[C@@H]23)n1, calculated (gas phase, atoms numbered as in the SMILES, hydrogens last):

bond,length (Å)
C1:N2,1.333
N2:C3,1.330
C3:N4,1.332
N4:C5,1.337
C5-C6,1.496
C6-C7,1.533
C7-C8,1.528
C8-C9,1.531
C9-C10,1.524
C10-C11,1.523
C11-C12,1.525
C12-S13,1.821
S13-C14,1.807
C14-C15,1.521
C15-C16,1.525
C16-C17,1.532
C5:N18,1.340
N18:C1,1.328
C17-C8,1.537
C17-C12,1.535
C1-H19,1.082
C3-H20,1.082
C6-H21,1.087
C6-H22,1.091
C7-H23,1.089
C7-H24,1.094
C8-H25,1.095
C9-H26,1.097
C9-H27,1.091
C10-H28,1.092
C10-H29,1.091
C11-H30,1.091
C11-H31,1.094
C12-H32,1.094
C14-H33,1.089
C14-H34,1.092
C15-H35,1.092
C15-H36,1.093
C16-H37,1.095
C16-H38,1.090
C17-H39,1.099

angle,value (degrees)
N2-C1-N18,126.2
C1-N2-C3,113.6
N2-C3-N4,126.2
C3-N4-C5,114.8
N4-C5-C6,118.4
N4-C5-N18,124.3
C6-C5-N18,117.3
C5-C6-C7,111.1
C6-C7-C8,113.9
C7-C8-C9,111.7
C7-C8-C17,111.6
C9-C8-C17,109.7
C8-C9-C10,112.2
C9-C10-C11,111.2